## Calculated conformers (isolated molecules, atoms numbered as in the SMILES, hydrogens last, from a machine-learned potential, ±0.1 kcal/mol)

### CS(=O)(=O)c1ncccc1COc1cnncn1

conformer: shape | relative energy (kcal/mol)
1: C1-S2-C5-N6 10°; C9-C10-C11-O12 11°; C10-C11-O12-C13 79°; C11-O12-C13-C14 178° | 0.00
2: C1-S2-C5-N6 -9°; C9-C10-C11-O12 -14°; C10-C11-O12-C13 -77°; C11-O12-C13-C14 -179° | 0.01
3: C1-S2-C5-N6 -23°; C9-C10-C11-O12 -125°; C10-C11-O12-C13 69°; C11-O12-C13-C14 -172° | 0.04
4: C1-S2-C5-N6 9°; C9-C10-C11-O12 16°; C10-C11-O12-C13 -179°; C11-O12-C13-C14 -179° | 0.36

### CS(=O)(=O)c1nccnc1C(=O)C(=O)O

1: C1-S2-C5-N6 -71°; N9-C10-C11-O12 -61°; C10-C11-C13-O14 -3°; C11-C13-O15-H21 -1°; hydrogen bond O15-H···O12 2.08 Å | 0.00
2: C1-S2-C5-N6 -70°; N9-C10-C11-O12 -57°; C10-C11-C13-O14 -8°; C11-C13-O15-H21 179° | 2.80
3: C1-S2-C5-N6 54°; N9-C10-C11-O12 -68°; C10-C11-C13-O14 -4°; C11-C13-O15-H21 -1°; hydrogen bond O15-H···O12 2.10 Å | 2.80
4: C1-S2-C5-N6 -54°; N9-C10-C11-O12 63°; C10-C11-C13-O14 10°; C11-C13-O15-H21 -180° | 4.36